**Conformers, calculated (gas phase, atoms numbered as in the SMILES, hydrogens last, machine-learned potential, ±0.4 kJ/mol)**

**C[S@](=O)CC=C=CS**

conformer,shape,energy above the lowest (kJ/mol)
1,C1-S2-C4-C5 60°; S2-C4-C5-C6 80°; C6-C7-S8-H16 22°,0.00
2,C1-S2-C4-C5 173°; S2-C4-C5-C6 -86°; C6-C7-S8-H16 -22°,2.36
3,C1-S2-C4-C5 63°; S2-C4-C5-C6 -123°; C6-C7-S8-H16 4°,6.66
4,C1-S2-C4-C5 63°; S2-C4-C5-C6 -120°; C6-C7-S8-H16 -1°,6.74
5,C1-S2-C4-C5 175°; S2-C4-C5-C6 115°; C6-C7-S8-H16 -2°,9.14

**C[S@](=O)CC=C=Cc1ccc(Cl)cc1**

conformer,shape,energy above the lowest (kJ/mol)
1,C1-S2-C4-C5 175°; S2-C4-C5-C6 -103°; C6-C7-C8-C9 -13°,0.00
2,C1-S2-C4-C5 63°; S2-C4-C5-C6 -121°; C6-C7-C8-C9 178°,3.55
3,C1-S2-C4-C5 80°; S2-C4-C5-C6 -90°; C6-C7-C8-C9 -170°,4.16
4,C1-S2-C4-C5 -80°; S2-C4-C5-C6 99°; C6-C7-C8-C9 -13°,4.66
5,C1-S2-C4-C5 174°; S2-C4-C5-C6 112°; C6-C7-C8-C9 -2°,5.44

**C[S@](=O)CC=C=Cc1ccc([N+](=O)[O-])cc1**

conformer,shape,energy above the lowest (kJ/mol)
1,C1-S2-C4-C5 59°; S2-C4-C5-C6 93°; C6-C7-C8-C9 -167°; C10-C11-N12-O13 -2°,0.00
2,C1-S2-C4-C5 174°; S2-C4-C5-C6 -101°; C6-C7-C8-C9 169°; C10-C11-N12-O13 -179°,0.32
3,C1-S2-C4-C5 63°; S2-C4-C5-C6 -122°; C6-C7-C8-C9 178°; C10-C11-N12-O13 -180°,5.61
4,C1-S2-C4-C5 63°; S2-C4-C5-C6 -130°; C6-C7-C8-C9 -176°; C10-C11-N12-O13 180°,5.66
5,C1-S2-C4-C5 82°; S2-C4-C5-C6 -89°; C6-C7-C8-C9 8°; C10-C11-N12-O13 180°,6.27

**CSC=C=CCC(C)(C)C**

conformer,shape,energy above the lowest (kJ/mol)
1,C1-S2-C3-C4 0°; C4-C5-C6-C7 -124°; C5-C6-C7-C8 -61°,0.00
2,C1-S2-C3-C4 1°; C4-C5-C6-C7 -111°; C5-C6-C7-C8 -178°,0.66
3,C1-S2-C3-C4 -135°; C4-C5-C6-C7 -104°; C5-C6-C7-C8 64°,7.89

**CSC=C=CCC1CCC1**

conformer,shape,energy above the lowest (kJ/mol)
1,C1-S2-C3-C4 0°; C4-C5-C6-C7 -119°; C5-C6-C7-C8 177°,0.00
2,C1-S2-C3-C4 1°; C4-C5-C6-C7 -116°; C5-C6-C7-C8 68°,1.52
3,C1-S2-C3-C4 -1°; C4-C5-C6-C7 108°; C5-C6-C7-C8 -173°,1.54
4,C1-S2-C3-C4 0°; C4-C5-C6-C7 -114°; C5-C6-C7-C8 -171°,1.59
5,C1-S2-C3-C4 1°; C4-C5-C6-C7 -116°; C5-C6-C7-C8 -65°,2.25

**CSC=C=CCCC(=O)O**

conformer,shape,energy above the lowest (kJ/mol)
1,C1-S2-C3-C4 9°; C4-C5-C6-C7 10°; C5-C6-C7-C8 -68°; C6-C7-C8-O9 -29°; C7-C8-O10-H20 -179°,0.00
2,C1-S2-C3-C4 0°; C4-C5-C6-C7 -128°; C5-C6-C7-C8 72°; C6-C7-C8-O9 25°; C7-C8-O10-H20 -177°,8.30
3,C1-S2-C3-C4 -10°; C4-C5-C6-C7 -22°; C5-C6-C7-C8 63°; C6-C7-C8-O9 -150°; C7-C8-O10-H20 -180°,10.12
4,C1-S2-C3-C4 2°; C4-C5-C6-C7 -115°; C5-C6-C7-C8 70°; C6-C7-C8-O9 28°; C7-C8-O10-H20 -177°,12.80
5,C1-S2-C3-C4 0°; C4-C5-C6-C7 116°; C5-C6-C7-C8 178°; C6-C7-C8-O9 114°; C7-C8-O10-H20 179°,14.95